Electron affinities of radicals, calculated (isolated molecules, 298.15 K, from a machine-learned potential, ±0.02 eV)

| radical | anion | electron affinity (eV) |
| --- | --- | --- |
| COc1ccc([NH])nn1 | COc1ccc([NH-])nn1 | 2.057 |
| CS(=O)[C]1C=CC=C1 | CS(=O)[c-]1cccc1 | 2.589 |